# Molecules in contact, calculated (gas phase, best geometry found, against the relaxed molecules far apart, ±0.4 kJ/mol)

pair: energy gained on contact (kJ/mol), closest contact
- C[P@@H]Br with CSC: 22.7, H···H 2.94 Å